Geometry (calculated, gas phase, Å, at the energy minimum)

28
C8H15NO3Si
C -2.0909 1.3910 0.2928
C 1.4897 -1.6148 -0.9705
O 2.9144 1.0226 0.7639
O 1.4469 -2.7822 -1.2683
H -1.2617 -0.6909 2.7259
H -2.5508 0.6095 -0.3072
H 0.8419 -0.2214 -2.4445
H -0.9646 -1.1286 -3.4676
C 0.2158 2.1767 2.1010
H 0.3133 3.1249 1.5703
Si -0.4483 0.8458 0.9798
H -2.2389 -1.8506 -2.4602
C 0.8217 0.6490 -0.4502
H -0.9320 -1.5676 1.2280
C -1.1704 -1.6759 -2.5433
H 1.1962 1.9205 2.4997
H 0.8815 1.6205 -0.9419
N 2.4285 -1.0219 -0.1559
H -1.9783 2.2801 -0.3297
C 0.5403 -0.4971 -1.4249
H 3.2254 -1.5115 0.2186
H -2.7644 1.6479 1.1126
H -0.6379 -2.6244 -2.5548
C -0.5704 -0.7778 1.8861
H 0.3972 -1.0816 2.2896
C 2.1696 0.3159 0.1314
H -0.4699 2.3321 2.9361
O -0.8036 -0.8902 -1.4168
SMILES: CO[C@@H]1C(=O)NC(=O)[C@@H]1[Si](C)(C)C

28
C8H15NO3Si
H 0.5425 2.0181 -3.4741
O 2.4534 -1.6891 0.4616
C 0.3840 -0.6819 -0.3628
C 1.5746 1.3125 -1.0295
O 0.0819 0.1997 -2.5632
H -3.0415 -0.4303 1.6794
C 0.2399 0.5764 -1.2130
H 1.0502 0.6403 2.5480
H -0.0738 1.7331 1.7368
H -0.5695 0.8817 3.1951
N 2.4362 0.4322 -0.4154
H -0.9146 -2.2524 3.0983
C -2.4136 -0.3865 0.7881
H -0.5795 1.2393 -0.9136
Si -0.6253 -0.6449 1.2519
H 0.0765 -1.5613 -0.9300
O 1.8435 2.4334 -1.3861
H -0.4467 0.8562 -4.3940
H -1.1672 1.7790 -3.0547
H 0.6636 -2.4518 2.3186
H -2.7577 -1.1610 0.1016
C 0.0044 0.7849 2.2724
H -2.5820 0.5815 0.3152
H -0.7876 -3.0900 1.5509
C -0.2606 1.2849 -3.4143
H 3.4096 0.6345 -0.2541
C -0.3941 -2.2604 2.1395
C 1.8534 -0.7781 -0.0527
SMILES: CO[C@@H]1C(=O)NC(=O)[C@H]1[Si](C)(C)C

29
C12H13NO3
O -3.0791 -0.2871 1.0583
H 2.2219 -3.0888 0.4474
H 3.6801 -0.9615 3.0314
C 0.5518 -1.8608 -0.0991
H 0.2980 -2.4715 -0.9568
C -0.2124 -0.7365 0.1954
H -1.6620 -1.2406 -1.2690
O -2.8288 2.1340 -2.7984
C -2.6297 0.0939 0.0120
C 1.2076 -0.3267 2.1030
C -1.3558 -0.3587 -0.6979
O -0.2568 1.7287 -1.1310
H -0.6867 0.4057 -2.6606
H -4.1527 1.4045 -0.6335
C -1.0969 0.7636 -1.7132
C 1.6384 -2.2119 0.6960
C 3.1343 -1.8401 2.6913
C 1.9815 -1.4513 1.8096
H -0.6136 3.2804 -2.4777
H 3.8285 -2.4917 2.1643
C 0.2076 2.6987 -2.0596
C 0.1270 0.0292 1.3101
H 0.7535 2.2141 -2.8729
H -0.4539 0.9066 1.5572
C -2.4796 1.3937 -1.9130
H 1.4567 0.2784 2.9653
N -3.2420 1.0189 -0.8258
H 2.7831 -2.3724 3.5761
H 0.8797 3.3490 -1.5087
SMILES: CO[C@@H]1C(=O)NC(=O)[C@@H]1c1ccc(C)cc1

23
C6H10BNO5
O -0.6706 -0.9452 -3.0509
H 1.5748 -2.3415 1.5164
C -1.0653 0.1550 -0.9001
H -0.8625 2.2706 -0.4698
H -0.5729 1.0513 3.0391
H -2.1073 0.3821 -1.1174
O 1.9085 2.1688 -0.9674
C -0.2957 1.3478 -0.3027
O 0.3478 -1.2503 0.3393
N 0.7708 0.6662 -2.2711
B 0.0741 1.3413 1.2471
C 0.5172 -2.2921 1.2765
O -0.8777 0.9345 2.1362
H 1.4655 0.5834 -2.9956
H -0.0548 -2.0875 2.1857
H -1.6325 -0.9772 0.8452
H 0.1942 -3.2493 0.8599
H -1.3449 -1.9611 -0.6175
C -0.3542 -0.1392 -2.2151
O 1.2486 1.8324 1.7029
C -1.0042 -1.0962 -0.0398
C 0.9334 1.4760 -1.1718
H 1.8076 2.1301 0.9709
SMILES: COC[C@@H]1C(=O)NC(=O)[C@@H]1B(O)O

23
C6H10BNO5
H 0.5457 0.3676 1.1559
H 0.4750 -3.3500 2.0334
H 2.4727 2.6283 -1.5053
C 0.7960 -0.1565 -1.3484
H -0.7285 -1.5228 -0.7825
N -2.1642 0.9334 0.1696
O 0.4102 -2.6467 1.3829
C 2.2574 1.6064 -1.8019
O -1.8659 0.8925 2.4469
H -1.0502 -0.6810 3.3875
O -0.6045 -1.5162 3.1854
O 1.1632 1.1660 -1.0281
O -1.9990 0.6008 -2.0997
H -2.9744 1.5316 0.1566
C -1.6044 0.3977 -0.9821
C -0.4462 -0.4936 -0.5529
H 0.5758 -0.2427 -2.4172
H 1.6040 -0.8527 -1.0969
B -0.1799 -1.5358 1.9014
C -0.3243 -0.2698 0.9586
C -1.5146 0.5775 1.3289
H 3.1394 0.9844 -1.6240
H 2.0166 1.5817 -2.8680
SMILES: COC[C@@H]1C(=O)NC(=O)[C@H]1B(O)O